# Proton affinity by substituent, computed (gas phase, 298.15 K, ±2 kJ/mol)

| substituent | molecule | product | proton affinity (kJ/mol) |
| --- | --- | --- | --- |
| formyl | O=Cc1cc(C(F)(F)F)n[nH]1 | O=Cc1cc(C(F)(F)F)[nH+][nH]1 | 818.0 |
| methylsulfonyl | CS(=O)(=O)c1cc(C(F)(F)F)n[nH]1 | CS(=O)(=O)c1cc(C(F)(F)F)[nH+][nH]1 | 819.4 |
| bromo | FC(F)(F)c1cc(Br)[nH]n1 | FC(F)(F)c1cc(Br)[nH][nH+]1 | 836.5 |
| methoxycarbonyl | COC(=O)c1cc(C(F)(F)F)n[nH]1 | COC(=O)c1cc(C(F)(F)F)[nH+][nH]1 | 841.5 |
| ethynyl | C#Cc1cc(C(F)(F)F)n[nH]1 | C#Cc1cc(C(F)(F)F)[nH+][nH]1 | 844.6 |
| H | FC(F)(F)c1cc[nH]n1 | FC(F)(F)c1cc[nH][nH+]1 | 846.2 |
| vinyl | C=Cc1cc(C(F)(F)F)n[nH]1 | C=Cc1cc(C(F)(F)F)[nH+][nH]1 | 866.2 |
| methyl | Cc1cc(C(F)(F)F)n[nH]1 | Cc1cc(C(F)(F)F)[nH+][nH]1 | 868.8 |
| acetoxy | CC(=O)Oc1cc(C(F)(F)F)n[nH]1 | CC(=O)Oc1cc(C(F)(F)F)[nH+][nH]1 | 875.1 |
| 2-thienyl | FC(F)(F)c1cc(-c2cccs2)[nH]n1 | FC(F)(F)c1cc(-c2cccs2)[nH][nH+]1 | 876.6 |
| hydroxymethyl | OCc1cc(C(F)(F)F)n[nH]1 | OCc1cc(C(F)(F)F)[nH+][nH]1 | 878.7 |
| amino | Nc1cc(C(F)(F)F)n[nH]1 | Nc1cc(C(F)(F)F)[nH+][nH]1 | 888.8 |
| benzyl | FC(F)(F)c1cc(Cc2ccccc2)[nH]n1 | FC(F)(F)c1cc(Cc2ccccc2)[nH][nH+]1 | 889.7 |
| 4-methoxyphenyl | COc1ccc(-c2cc(C(F)(F)F)n[nH]2)cc1 | COc1ccc(-c2cc(C(F)(F)F)[nH+][nH]2)cc1 | 891.8 |